Enthalpies of isomers (calculated, gas phase, 298.15 K, ±0.9 kJ/mol):

**C12H13NO2**

| isomer | enthalpy above the lowest of these (kJ/mol) |
| --- | --- |
| Cc1ccc(CC(=O)/N=C/[C@H]2CO2)cc1 | 0 |
| Cc1ccc(CC(=O)/N=C\[C@H]2CO2)cc1 | 0 |

**C14H14N2**

| isomer | enthalpy above the lowest of these (kJ/mol) |
| --- | --- |
| NCc1cccc(/C=C\c2ccncc2)c1 | 12 |
| NCc1cccc(/C=C/c2ccncc2)c1 | 0 |

**C7H10N2**

| isomer | enthalpy above the lowest of these (kJ/mol) |
| --- | --- |
| CC(C)/C=C\C=N/C#N | 10 |
| CC(C)/C=C\C=N\C#N | 8 |
| CC(C)/C=C/C=N\C#N | 1 |
| CC(C)/C=C/C=N/C#N | 0 |

**C8H14S2**

| isomer | enthalpy above the lowest of these (kJ/mol) |
| --- | --- |
| C1C[C@H]2CCSCS[C@H]2C1 | 1 |
| C1C[C@H]2CCSCS[C@@H]2C1 | 0 |

**C7H12ClNO**

| isomer | enthalpy above the lowest of these (kJ/mol) |
| --- | --- |
| C=C[C@H](CCl)OC/C=C/N | 10 |
| C=C[C@H](CCl)OC/C=C\N | 0 |

**C11H23N3O**

| isomer | enthalpy above the lowest of these (kJ/mol) |
| --- | --- |
| CO[C@H]1CCC[C@]2(N(C)C)NCC[C@@]12N | 45 |
| CO[C@H]1CCC[C@@]2(N(C)C)NCC[C@]12N | 26 |
| CO[C@H]1CCC[C@]2(N(C)C)NCC[C@]12N | 4 |
| CO[C@H]1CCC[C@@]2(N(C)C)NCC[C@@]12N | 0 |